Computed electron affinities of radicals (isolated molecules, 298.15 K, ±0.02 eV):

radical: anion, electron affinity (eV)
CC(C)C=N[NH]: CC(C)C=N[NH-], 1.320
COOC(=O)[CH]N(C)C: COOC(=O)[CH-]N(C)C, 1.354
O=C(O)[CH]C(=O)Oc1ccc(Cl)cc1: O=C(O)[CH-]C(=O)Oc1ccc(Cl)cc1, 3.515
[O]C(=O)CC(=O)Oc1ccc(Cl)cc1: O=C([O-])CC(=O)Oc1ccc(Cl)cc1, 4.158